Bond lengths and angles of CC(=O)N[C@@H]1CCC[C@H]2CCCC[C@H]21, calculated (isolated molecules, atoms numbered as in the SMILES, hydrogens last)

bond: length (Å)
C1-C2: 1.510
C2=O3: 1.220
C2-N4: 1.358
N4-C5: 1.452
C5-C6: 1.527
C6-C7: 1.523
C7-C8: 1.525
C8-C9: 1.528
C9-C10: 1.531
C10-C11: 1.525
C11-C12: 1.524
C12-C13: 1.526
C13-C14: 1.531
C14-C5: 1.531
C14-C9: 1.539
C1-H15: 1.086
C1-H16: 1.089
C1-H17: 1.088
N4-H18: 1.005
C5-H19: 1.090
C6-H20: 1.091
C6-H21: 1.096
C7-H22: 1.091
C7-H23: 1.092
C8-H24: 1.092
C8-H25: 1.094
C9-H26: 1.096
C10-H27: 1.093
C10-H28: 1.092
C11-H29: 1.091
C11-H30: 1.095
C12-H31: 1.093
C12-H32: 1.091
C13-H33: 1.091
C13-H34: 1.094
C14-H35: 1.099

angle: value (degrees)
C1-C2-O3: 121.9
C1-C2-N4: 115.5
O3-C2-N4: 122.6
C2-N4-C5: 122.2
N4-C5-C6: 110.7
N4-C5-C14: 110.3
C6-C5-C14: 111.3
C5-C6-C7: 111.4
C6-C7-C8: 110.5
C7-C8-C9: 112.3
C8-C9-C10: 112.3
C8-C9-C14: 111.2
C10-C9-C14: 111.4
C9-C10-C11: 111.6